## Conformers (computed, gas phase, atoms numbered as in the SMILES, hydrogens last, machine-learned potential, ±0.1 kcal/mol)

### C=C(CNC(C)C)C(=O)c1nnncc1[P@@](C)CNC

conformer: shape | energy above the lowest (kcal/mol)
1: C1-C2-C3-N4 91°; C2-C3-N4-C5 60°; C3-N4-C5-C6 71°; C1-C2-C8-O9 153°; C2-C8-C10-N11 -46° | 0.00
2: C1-C2-C3-N4 -1°; C2-C3-N4-C5 178°; C3-N4-C5-C6 -76°; C1-C2-C8-O9 -23°; C2-C8-C10-N11 -45° | 0.84
3: C1-C2-C3-N4 139°; C2-C3-N4-C5 -178°; C3-N4-C5-C6 164°; C1-C2-C8-O9 61°; C2-C8-C10-N11 37° | 1.16
4: C1-C2-C3-N4 -104°; C2-C3-N4-C5 -178°; C3-N4-C5-C6 -68°; C1-C2-C8-O9 170°; C2-C8-C10-N11 -48° | 1.22
5: C1-C2-C3-N4 4°; C2-C3-N4-C5 103°; C3-N4-C5-C6 -74°; C1-C2-C8-O9 174°; C2-C8-C10-N11 53° | 1.31

### C=C(CO)[C@@H]1N[C@@H](N)[C@@](OC(=O)c2ccncc2)(C(C)=O)[C@@H]1N

1: C1-C2-C3-O4 109°; C2-C3-O4-H28 167°; C1-C2-C5-N6 -2°; N6-C7-N8-H32 56°; C7-C9-O10-C11 -175°; hydrogen bond N23-H···O4 2.18 Å | 0.00
2: C1-C2-C3-O4 -6°; C2-C3-O4-H28 -67°; C1-C2-C5-N6 -152°; N6-C7-N8-H32 -57°; C7-C9-O10-C11 -172° | 1.57
3: C1-C2-C3-O4 109°; C2-C3-O4-H28 -60°; C1-C2-C5-N6 -129°; N6-C7-N8-H32 -160°; C7-C9-O10-C11 163°; hydrogen bond N6-H···O4 2.07 Å | 1.77
4: C1-C2-C3-O4 110°; C2-C3-O4-H28 176°; C1-C2-C5-N6 -4°; N6-C7-N8-H32 -168°; C7-C9-O10-C11 61°; hydrogen bond N23-H···O4 2.26 Å | 2.68
5: C1-C2-C3-O4 123°; C2-C3-O4-H28 57°; C1-C2-C5-N6 -137°; N6-C7-N8-H32 -177°; C7-C9-O10-C11 175°; hydrogen bond O4-H···N6 2.07 Å | 3.08

### C=C(CO)[C@@H]1N[C@@H](N)[C@](OC(=O)c2ccncc2)(C(C)=O)[C@H]1N

1: C1-C2-C3-O4 112°; C2-C3-O4-H28 66°; C1-C2-C5-N6 14°; N6-C7-N8-H32 178°; C7-C9-O10-C11 -165°; hydrogen bond O4-H···N23 1.95 Å | 0.00
2: C1-C2-C3-O4 116°; C2-C3-O4-H28 -62°; C1-C2-C5-N6 88°; N6-C7-N8-H32 -179°; C7-C9-O10-C11 177° | 1.25
3: C1-C2-C3-O4 0°; C2-C3-O4-H28 -174°; C1-C2-C5-N6 108°; N6-C7-N8-H32 -39°; C7-C9-O10-C11 -67° | 2.26
4: C1-C2-C3-O4 109°; C2-C3-O4-H28 -65°; C1-C2-C5-N6 18°; N6-C7-N8-H32 176°; C7-C9-O10-C11 -86°; hydrogen bond N23-H···O4 2.19 Å | 2.28
5: C1-C2-C3-O4 -129°; C2-C3-O4-H28 60°; C1-C2-C5-N6 -9°; N6-C7-N8-H32 86°; C7-C9-O10-C11 -61°; hydrogen bond N6-H···O21 2.23 Å; hydrogen bond N23-H···O4 2.24 Å | 3.26

### C=C(CO)[C@@H]1N[C@H](N)[C@@](OC(=O)c2ccncc2)(C(C)=O)[C@@H]1N

1: C1-C2-C3-O4 110°; C2-C3-O4-H28 40°; C1-C2-C5-N6 -140°; N6-C7-N8-H32 172°; C7-C9-O10-C11 -176°; hydrogen bond O4-H···N6 1.99 Å | 0.00
2: C1-C2-C3-O4 114°; C2-C3-O4-H28 176°; C1-C2-C5-N6 6°; N6-C7-N8-H32 75°; C7-C9-O10-C11 64° | 0.16
3: C1-C2-C3-O4 138°; C2-C3-O4-H28 -40°; C1-C2-C5-N6 19°; N6-C7-N8-H32 171°; C7-C9-O10-C11 81°; hydrogen bond O4-H···N23 1.95 Å | 0.66
4: C1-C2-C3-O4 132°; C2-C3-O4-H28 -61°; C1-C2-C5-N6 144°; N6-C7-N8-H32 -23°; C7-C9-O10-C11 63° | 1.54
5: C1-C2-C3-O4 137°; C2-C3-O4-H28 -38°; C1-C2-C5-N6 36°; N6-C7-N8-H32 -95°; C7-C9-O10-C11 165°; hydrogen bond O4-H···N23 1.97 Å | 1.82

### C=C(CO)c1c(F)ccnc1C(=O)[C@H]1C[C@@H](C(=O)OC)C1

1: C1-C2-C3-O4 -159°; C2-C3-O4-H26 -164°; C1-C2-C5-C6 46°; N10-C11-C12-O13 -142°; C11-C12-C14-C15 48°; hydrogen bond O4-H···O18 1.93 Å | 0.00
2: C1-C2-C3-O4 131°; C2-C3-O4-H26 -41°; C1-C2-C5-C6 103°; N10-C11-C12-O13 142°; C11-C12-C14-C15 -167°; hydrogen bond O4-H···O13 1.97 Å | 0.31
3: C1-C2-C3-O4 37°; C2-C3-O4-H26 62°; C1-C2-C5-C6 78°; N10-C11-C12-O13 164°; C11-C12-C14-C15 -171°; hydrogen bond O4-H···O13 2.27 Å | 2.21
4: C1-C2-C3-O4 -37°; C2-C3-O4-H26 -62°; C1-C2-C5-C6 -77°; N10-C11-C12-O13 -166°; C11-C12-C14-C15 66°; hydrogen bond O4-H···O13 2.27 Å | 2.57

### C=C(CO)c1nc(B(O)O)c(N)nc1SC

1: C1-C2-C3-O4 132°; C2-C3-O4-H21 66°; C1-C2-C5-N6 150°; N6-C7-B8-O9 177°; C7-B8-O9-H22 -180°; hydrogen bond O4-H···N6 2.28 Å; hydrogen bond O10-H···N6 2.28 Å; hydrogen bond N12-H···O9 2.09 Å | 0.00
2: C1-C2-C3-O4 120°; C2-C3-O4-H21 -50°; C1-C2-C5-N6 -70°; N6-C7-B8-O9 2°; C7-B8-O9-H22 0°; hydrogen bond O9-H···N6 2.23 Å; hydrogen bond N12-H···O10 2.10 Å | 1.88
3: C1-C2-C3-O4 120°; C2-C3-O4-H21 159°; C1-C2-C5-N6 134°; N6-C7-B8-O9 -2°; C7-B8-O9-H22 -1°; hydrogen bond O9-H···N6 2.24 Å; hydrogen bond N12-H···O10 2.10 Å | 1.90
4: C1-C2-C3-O4 -120°; C2-C3-O4-H21 -160°; C1-C2-C5-N6 -129°; N6-C7-B8-O9 1°; C7-B8-O9-H22 1°; hydrogen bond O9-H···N6 2.24 Å; hydrogen bond N12-H···O10 2.11 Å | 5.88
5: C1-C2-C3-O4 7°; C2-C3-O4-H21 -67°; C1-C2-C5-N6 58°; N6-C7-B8-O9 -179°; C7-B8-O9-H22 -180°; hydrogen bond O10-H···N6 2.23 Å; hydrogen bond N12-H···O9 2.11 Å | 6.27